## Reaction enthalpies from bond strengths (computed, gas phase, 298.15 K, bond dissociation enthalpies in kJ/mol, ±2 kJ/mol)

COC(=O)c1ccncc1CN + hydrogen bromide (Br) → NBr + COC(=O)c1ccncc1C; broken N-C in COC(=O)c1ccncc1CN 309, Br-H in hydrogen bromide (Br) 365; formed N-Br in NBr 218, C-H in COC(=O)c1ccncc1C 376; ΔH 674 - 594 = 80 kJ/mol

C=CC(=C)[N+](=O)[O-] + hydrogen peroxide (OO) → water (O) + C=CC(=CO)[N+](=O)[O-]; broken H-C in C=CC(=C)[N+](=O)[O-] 476, O-O in hydrogen peroxide (OO) 210; formed H-O in water (O) 496, C-O in C=CC(=CO)[N+](=O)[O-] 495; ΔH 686 - 991 = -305 kJ/mol